Molecules relaxed and distorted, calculated positions (Å). Atoms in the order of the SMILES, hydrogens last

# C=C/C=C(\C(=O)O)N(C)C

0.995 eV higher:
atom x y z
C1 2.597 0.070 -2.421
C2 1.926 0.608 -1.362
C3 0.851 -0.115 -0.812
C4 0.069 0.356 0.277
C5 0.484 1.539 1.062
O6 1.033 2.580 0.612
O7 0.146 1.429 2.387
N8 -0.955 -0.355 0.865
C9 -2.263 0.306 0.869
C10 -1.036 -1.803 0.454
H11 2.265 -0.835 -2.948
H12 3.448 0.535 -2.780
H13 2.338 1.524 -0.873
H14 0.474 -1.019 -1.281
H15 -0.231 0.551 2.512
H16 -2.651 0.288 -0.203
H17 -2.119 1.262 1.246
H18 -2.988 -0.209 1.414
H19 -1.869 -2.346 1.045
H20 -0.162 -2.270 0.555
H21 -1.372 -1.902 -0.613

Relaxed:
atom x y z
C1 2.592 0.076 -2.426
C2 1.971 0.574 -1.349
C3 0.800 -0.074 -0.787
C4 0.097 0.321 0.294
C5 0.465 1.540 1.091
O6 0.992 2.524 0.650
O7 0.159 1.432 2.396
N8 -0.952 -0.428 0.884
C9 -2.245 0.259 0.808
C10 -1.074 -1.807 0.446
H11 2.238 -0.823 -2.914
H12 3.463 0.559 -2.843
H13 2.324 1.480 -0.880
H14 0.492 -0.986 -1.285
H15 -0.252 0.558 2.503
H16 -2.626 0.270 -0.219
H17 -2.145 1.286 1.152
H18 -2.961 -0.255 1.447
H19 -1.813 -2.302 1.073
H20 -0.118 -2.314 0.556
H21 -1.404 -1.889 -0.596

# COCC[C@H](CN)P(C)C

Relaxed:
atom x y z
C1 0.797 3.730 0.296
O2 0.170 2.470 0.311
C3 0.535 1.700 -0.817
C4 -0.165 0.357 -0.751
C5 0.083 -0.400 0.552
C6 1.559 -0.707 0.795
N7 2.092 -1.611 -0.228
P8 -0.926 -1.951 0.760
C9 -2.586 -1.219 1.050
C10 -1.179 -2.534 -0.966
H11 0.478 4.266 1.186
H12 0.513 4.304 -0.592
H13 1.888 3.628 0.309
H14 0.247 2.226 -1.734
H15 1.624 1.574 -0.843
H16 -1.236 0.525 -0.881
H17 0.184 -0.238 -1.596
H18 -0.245 0.233 1.382
H19 1.665 -1.104 1.811
H20 2.134 0.219 0.753
H21 3.100 -1.655 -0.158
H22 1.762 -2.553 -0.050
H23 -2.859 -0.488 0.287
H24 -3.328 -2.017 1.048
H25 -2.610 -0.738 2.026
H26 -1.663 -1.786 -1.595
H27 -0.225 -2.805 -1.417
H28 -1.808 -3.423 -0.935

0.530 eV higher:
atom x y z
C1 0.792 3.763 0.325
O2 0.126 2.474 0.297
C3 0.521 1.695 -0.850
C4 -0.155 0.351 -0.775
C5 0.054 -0.427 0.552
C6 1.593 -0.676 0.795
N7 2.131 -1.628 -0.228
P8 -0.931 -1.955 0.731
C9 -2.593 -1.207 1.024
C10 -1.204 -2.549 -0.971
H11 0.514 4.257 1.175
H12 0.547 4.308 -0.575
H13 1.842 3.635 0.321
H14 0.255 2.255 -1.696
H15 1.622 1.561 -0.869
H16 -1.224 0.548 -0.888
H17 0.164 -0.265 -1.641
H18 -0.262 0.207 1.366
H19 1.687 -1.107 1.794
H20 2.131 0.230 0.730
H21 3.119 -1.686 -0.176
H22 1.784 -2.554 -0.056
H23 -2.824 -0.507 0.281
H24 -3.314 -1.996 1.047
H25 -2.613 -0.764 2.058
H26 -1.636 -1.821 -1.574
H27 -0.219 -2.800 -1.398
H28 -1.790 -3.411 -0.958